Interaction energies of C=C/C=N/Br and formamide (NC=O), N···H, computed (gas phase, molecules kept rigid in the shapes that they have in contact, zero with the same shapes far apart, from a machine-learned potential, ±0.1 kcal/mol):

distance (Å)  energy (kcal/mol)
1.66          -3.4
1.86          -7.7
2.06          -8.6
2.26          -8.1
2.46          -7.1
2.76          -5.5
3.06          -4.1
3.56          -2.6
4.06          -1.7
5.06          -0.8
6.06          -0.5
8.06          -0.2